**Enthalpies of homolysis of Nc1ccc(CC(N)(O)Br)cc1 (calculated, gas phase, 298.15 K, some bonds left out, machine-learned potential, ±2 kJ/mol)**

bond  radicals formed                 enthalpy of homolysis (kJ/mol)
C-Br  N[C](O)Cc1ccc(N)cc1 + [Br]      293
C-C   [CH2]c1ccc(N)cc1 + N[C](O)Br    311
C-H   Nc1ccc([CH]C(N)(O)Br)cc1 + [H]  381
N-H   [NH]c1ccc(CC(N)(O)Br)cc1 + [H]  382
C-N   Nc1ccc(C[C](O)Br)cc1 + [NH2]    384
C-O   N[C](Br)Cc1ccc(N)cc1 + [OH]     407
C-N   [NH2] + NC(O)(Br)Cc1cc[c]cc1    438
C-H   Nc1c[c]c(CC(N)(O)Br)cc1 + [H]   470
C-H   Nc1[c]cc(CC(N)(O)Br)cc1 + [H]   474